Computed conformers (gas phase, atoms numbered as in the SMILES, hydrogens last, ±0.4 kJ/mol):

**C=CCCCCc1cccs1**

conformer,shape,energy above the lowest (kJ/mol)
1,C1-C2-C3-C4 -117°; C2-C3-C4-C5 -178°; C3-C4-C5-C6 -178°; C4-C5-C6-C7 62°; C5-C6-C7-C8 -116°,0.0
2,C1-C2-C3-C4 123°; C2-C3-C4-C5 -58°; C3-C4-C5-C6 -61°; C4-C5-C6-C7 -60°; C5-C6-C7-C8 -70°,1.0
3,C1-C2-C3-C4 121°; C2-C3-C4-C5 -66°; C3-C4-C5-C6 -179°; C4-C5-C6-C7 -63°; C5-C6-C7-C8 -70°,1.7
4,C1-C2-C3-C4 119°; C2-C3-C4-C5 178°; C3-C4-C5-C6 -178°; C4-C5-C6-C7 -179°; C5-C6-C7-C8 -92°,1.8
5,C1-C2-C3-C4 -118°; C2-C3-C4-C5 68°; C3-C4-C5-C6 -177°; C4-C5-C6-C7 -180°; C5-C6-C7-C8 -95°,1.8

**C=CCCCCc1ccncc1**

conformer,shape,energy above the lowest (kJ/mol)
1,C1-C2-C3-C4 119°; C2-C3-C4-C5 -65°; C3-C4-C5-C6 -178°; C4-C5-C6-C7 -63°; C5-C6-C7-C8 -71°,0.0
2,C1-C2-C3-C4 -122°; C2-C3-C4-C5 57°; C3-C4-C5-C6 61°; C4-C5-C6-C7 178°; C5-C6-C7-C8 81°,0.1
3,C1-C2-C3-C4 120°; C2-C3-C4-C5 -65°; C3-C4-C5-C6 180°; C4-C5-C6-C7 64°; C5-C6-C7-C8 -107°,0.3
4,C1-C2-C3-C4 -117°; C2-C3-C4-C5 -179°; C3-C4-C5-C6 -179°; C4-C5-C6-C7 180°; C5-C6-C7-C8 -89°,0.5
5,C1-C2-C3-C4 119°; C2-C3-C4-C5 -66°; C3-C4-C5-C6 -179°; C4-C5-C6-C7 -179°; C5-C6-C7-C8 96°,0.6